# Enthalpies of isomers, computed (gas phase, 298.15 K)

## C8H14N6O3S (±0.3 kcal/mol)

{"isomer": "CN(CN)S(=O)(=O)[C@H]1c2n[nH]nc2C[C@@H]1/C=N/O", "relative_enthalpy_kcal_per_mol": 0.0}
{"isomer": "CN(CN)S(=O)(=O)[C@H]1c2n[nH]nc2C[C@@H]1/C=N\\O", "relative_enthalpy_kcal_per_mol": 1.1}
{"isomer": "CN(CN)S(=O)(=O)[C@H]1c2n[nH]nc2C[C@H]1/C=N/O", "relative_enthalpy_kcal_per_mol": 1.6}
{"isomer": "CN(CN)S(=O)(=O)[C@H]1c2n[nH]nc2C[C@H]1/C=N\\O", "relative_enthalpy_kcal_per_mol": 2.0}

## C8H13F3O (±0.2 kcal/mol)

{"isomer": "CC(C)[C@H]1COC[C@@H]1C(F)(F)F", "relative_enthalpy_kcal_per_mol": 0.0}
{"isomer": "CC(C)[C@H]1COC[C@H]1C(F)(F)F", "relative_enthalpy_kcal_per_mol": 2.5}

## C6H14N2S (±0.19 kcal/mol)

{"isomer": "CSC/N=C/CN(C)C", "relative_enthalpy_kcal_per_mol": 0.0}
{"isomer": "CSC/N=C\\CN(C)C", "relative_enthalpy_kcal_per_mol": 3.0}

## C8H13F3 (±0.5 kcal/mol)

{"isomer": "C[C@H]1CCCC[C@@H]1C(F)(F)F", "relative_enthalpy_kcal_per_mol": 0.0}
{"isomer": "FC(F)(F)C1CCCCCC1", "relative_enthalpy_kcal_per_mol": 6.7}
{"isomer": "CC(C)(C)[C@H]1C[C@@H]1C(F)(F)F", "relative_enthalpy_kcal_per_mol": 22.0}
{"isomer": "C[C@H](CC1CC1)CC(F)(F)F", "relative_enthalpy_kcal_per_mol": 26.4}

## C13H21N3O3 (±0.3 kcal/mol)

{"isomer": "COC(=O)N1[C@H]2[C@H]3CCCC[C@H]3N[C@H]2C[C@H]1C(N)=O", "relative_enthalpy_kcal_per_mol": 0.0}
{"isomer": "COC(=O)N1[C@H]2[C@H]3CCCC[C@@H]3N[C@H]2C[C@@H]1C(N)=O", "relative_enthalpy_kcal_per_mol": 3.7}
{"isomer": "COC(=O)N1[C@H]2[C@H]3CCCC[C@H]3N[C@@H]2C[C@H]1C(N)=O", "relative_enthalpy_kcal_per_mol": 14.6}
{"isomer": "COC(=O)N1[C@H]2[C@H]3CCCC[C@H]3N[C@@H]2C[C@@H]1C(N)=O", "relative_enthalpy_kcal_per_mol": 18.0}

## C11H9N7O5S (±1 kcal/mol)

{"isomer": "CNc1nc(C(N)=O)c(C#N)cc1S(=O)(=O)N(C=O)c1cnno1", "relative_enthalpy_kcal_per_mol": 0.0}
{"isomer": "O=S(=O)(N/C(=N\\O)c1c(NO)ccc2nocc12)c1ncncn1", "relative_enthalpy_kcal_per_mol": 79.0}

## C12H11N3O2 (±0.3 kcal/mol)

{"isomer": "CCc1cncc2ccc(/C=C/[N+](=O)[O-])nc12", "relative_enthalpy_kcal_per_mol": 0.0}
{"isomer": "CCc1cncc2ccc(/C=C\\[N+](=O)[O-])nc12", "relative_enthalpy_kcal_per_mol": 4.9}

## C5H9NO2S2 (±0.2 kcal/mol)

{"isomer": "CS[C@H]1CCS[C@H]1[N+](=O)[O-]", "relative_enthalpy_kcal_per_mol": 0.0}
{"isomer": "CS[C@H]1CCS[C@@H]1[N+](=O)[O-]", "relative_enthalpy_kcal_per_mol": 0.5}